Enthalpies of homolysis, computed (gas phase, 298.15 K, ±0.5 kcal/mol)

O=P(O)(O)CB(O)O:

bond: radicals formed; enthalpy of homolysis (kcal/mol)
B-O: O=P(O)(O)C[B]O + [OH] (hydroxyl radical); 154.9
O-P: O=[P](O)CB(O)O + [OH] (hydroxyl radical); 121.8
O-H: [O]B(O)CP(=O)(O)O + [H] (hydrogen atom); 121.1
O-H: [O]P(=O)(O)CB(O)O + [H] (hydrogen atom); 116.2
C-B: [CH2]P(=O)(O)O + O[B]O; 111.4
C-H: O=P(O)(O)[CH]B(O)O + [H] (hydrogen atom); 98.6
C-P: O=[P](O)O + [CH2]B(O)O; 95.3

O=P(O)(O)CBr:

O-P: O=[P](O)CBr + [OH] (hydroxyl radical); 121.8
O-H: [O]P(=O)(O)CBr + [H] (hydrogen atom); 115.8
C-H: O=P(O)(O)[CH]Br + [H] (hydrogen atom); 97.9
C-P: O=[P](O)O + [CH2]Br; 88.0
C-Br: [CH2]P(=O)(O)O + [Br] (bromine atom); 67.1

O=P(O)(O)CC(F)(F)F:

C-F: O=P(O)(O)C[C](F)F + [F] (fluorine atom); 126.2
O-P: O=[P](O)CC(F)(F)F + [OH] (hydroxyl radical); 121.6
O-H: [O]P(=O)(O)CC(F)(F)F + [H] (hydrogen atom); 116.1
C-H: O=P(O)(O)[CH]C(F)(F)F + [H] (hydrogen atom); 103.2
C-C: [CH2]P(=O)(O)O + F[C](F)F; 96.8
C-P: O=[P](O)O + [CH2]C(F)(F)F; 90.6

O=P(O)(O)CC(F)F:

O-P: O=[P](O)CC(F)F + [OH] (hydroxyl radical); 122.2
C-F: O=P(O)(O)C[CH]F + [F] (fluorine atom); 120.7
O-H: [O]P(=O)(O)CC(F)F + [H] (hydrogen atom); 116.9
C-H: O=P(O)(O)[CH]C(F)F + [H] (hydrogen atom); 103.4
C-H: O=P(O)(O)C[C](F)F + [H] (hydrogen atom); 103.0
C-C: [CH2]P(=O)(O)O + F[CH]F; 94.5
C-P: O=[P](O)O + [CH2]C(F)F; 92.9

O=P(O)(O)CCCO:

O-P: O=[P](O)CCCO + [OH] (hydroxyl radical); 123.4
O-H: [O]P(=O)(O)CCCO + [H] (hydrogen atom); 118.2
O-H: [O]CCCP(=O)(O)O + [H] (hydrogen atom); 109.4
C-O: [CH2]CCP(=O)(O)O + [OH] (hydroxyl radical); 99.8
C-H: O=P(O)(O)C[CH]CO + [H] (hydrogen atom); 99.5
C-H: O=P(O)(O)[CH]CCO + [H] (hydrogen atom); 99.5
C-H: O=P(O)(O)CC[CH]O + [H] (hydrogen atom); 98.3
C-P: O=[P](O)O + [CH2]CCO; 97.7
C-C: [CH2]P(=O)(O)O + [CH2]CO; 95.4
C-C: [CH2]CP(=O)(O)O + [CH2]O; 91.3

O=P(O)(O)CCCl:

O-P: O=[P](O)CCCl + [OH] (hydroxyl radical); 121.6
O-H: [O]P(=O)(O)CCCl + [H] (hydrogen atom); 115.4
C-H: O=P(O)(O)[CH]CCl + [H] (hydrogen atom); 99.8
C-H: O=P(O)(O)C[CH]Cl + [H] (hydrogen atom); 98.0
C-P: O=[P](O)O + [CH2]CCl; 91.2
C-C: [CH2]P(=O)(O)O + [CH2]Cl; 88.3
C-Cl: [CH2]CP(=O)(O)O + [Cl] (chlorine atom); 83.6

O=P(O)(O)CCO:

O-P: O=[P](O)CCO + [OH] (hydroxyl radical); 121.2
O-H: [O]P(=O)(O)CCO + [H] (hydrogen atom); 115.4
O-H: [O]CCP(=O)(O)O + [H] (hydrogen atom); 106.7
C-H: O=P(O)(O)[CH]CO + [H] (hydrogen atom); 100.8
C-O: [CH2]CP(=O)(O)O + [OH] (hydroxyl radical); 95.9
C-P: O=[P](O)O + [CH2]CO; 94.6
C-H: O=P(O)(O)C[CH]O + [H] (hydrogen atom); 93.3
C-C: [CH2]P(=O)(O)O + [CH2]O; 89.2

O=P(O)(O)CCc1ccccc1:

O-P: O=[P](O)CCc1ccccc1 + [OH] (hydroxyl radical); 122.1
O-H: [O]P(=O)(O)CCc1ccccc1 + [H] (hydrogen atom); 116.0
C-H: O=P(O)(O)CCc1cc[c]cc1 + [H] (hydrogen atom); 113.1
C-H: O=P(O)(O)CCc1c[c]ccc1 + [H] (hydrogen atom); 112.7
C-H: O=P(O)(O)CCc1[c]cccc1 + [H] (hydrogen atom); 112.6
C-C: [CH2]CP(=O)(O)O + [c]1ccccc1 (phenyl radical); 103.7
C-H: O=P(O)(O)[CH]Cc1ccccc1 + [H] (hydrogen atom); 100.1
C-P: O=[P](O)O + [CH2]Cc1ccccc1; 94.2
C-H: O=P(O)(O)C[CH]c1ccccc1 + [H] (hydrogen atom); 88.7
C-C: [CH2]P(=O)(O)O + [CH2]c1ccccc1 (benzyl radical); 79.4